Calculated conformers of O=C(O)C/C=C(/c1ccccc1)C1CC1 (gas phase, atoms numbered as in the SMILES, hydrogens last, ±0.4 kJ/mol)

conformer: shape | relative energy (kJ/mol)
1: O1-C2-O3-H16 0°; O1-C2-C4-C5 0°; C2-C4-C5-C6 -124°; C5-C6-C7-C8 144°; C5-C6-C13-C14 133° | 0.0
2: O1-C2-O3-H16 -1°; O1-C2-C4-C5 112°; C2-C4-C5-C6 -113°; C5-C6-C7-C8 -34°; C5-C6-C13-C14 130° | 0.7
3: O1-C2-O3-H16 -1°; O1-C2-C4-C5 -12°; C2-C4-C5-C6 -149°; C5-C6-C7-C8 -148°; C5-C6-C13-C14 -60° | 1.9
4: O1-C2-O3-H16 -1°; O1-C2-C4-C5 99°; C2-C4-C5-C6 -92°; C5-C6-C7-C8 -141°; C5-C6-C13-C14 -75° | 1.9